Electron affinities of radicals, computed (gas phase, 298.15 K, machine-learned potential, ±2 kJ/mol)

radical                      anion                         electron affinity (kJ/mol)
CSCC(C)[N]C(C)=O             CSCC(C)[N-]C(C)=O             276
[CH2]C(=O)NC(C)CSC           [CH2-]C(=O)NC(C)CSC           169
C=CCC=C[N]C(O)C=C            C=CCC=C[N-]C(O)C=C            172
C=CCC=CNC([O])C=C            C=CCC=CNC([O-])C=C            248
[CH2]C(=O)OC1CCC(Cl)C1       [CH2-]C(=O)OC1CCC(Cl)C1       191
CC(C)(C)C1=N[N]C(Br)=C1      CC(C)(C)c1cc(Br)[n-]n1        306
CC([CH]C(N)=O)N[N+](=O)[O-]  CC([CH-]C(N)=O)N[N+](=O)[O-]  229
CC(CC([NH])=O)N[N+](=O)[O-]  CC(CC([NH-])=O)N[N+](=O)[O-]  359